Deprotonation enthalpies (computed, isolated molecules, 298.15 K, machine-learned potential, ±0.5 kcal/mol)

**CC(=O)C(Cl)NC(=O)c1ccccc1**

{"ion_formed": "CC(=O)C(Cl)[N-]C(=O)c1ccccc1", "atom": "N", "deprotonation_enthalpy_kcal_per_mol": 338.4}
{"ion_formed": "[CH2-]C(=O)C(Cl)NC(=O)c1ccccc1", "atom": "C", "deprotonation_enthalpy_kcal_per_mol": 346.9}
{"ion_formed": "CC(=O)[C-](Cl)NC(=O)c1ccccc1", "atom": "C", "deprotonation_enthalpy_kcal_per_mol": 351.7}

**O=C1C=CCC(C2CO2)C1**

{"ion_formed": "O=C1C=CCC(C2CO2)[CH-]1", "atom": "C", "deprotonation_enthalpy_kcal_per_mol": 362.3}

**CN(C)CCC(O)CC(N)=O**

{"ion_formed": "CN(C)CCC(O)CC([NH-])=O", "atom": "N", "deprotonation_enthalpy_kcal_per_mol": 354.2}
{"ion_formed": "CN(C)CCC([O-])CC(N)=O", "atom": "O", "deprotonation_enthalpy_kcal_per_mol": 358.1}
{"ion_formed": "CN(C)CCC(O)[CH-]C(N)=O", "atom": "C", "deprotonation_enthalpy_kcal_per_mol": 369.0}

**C=CCCN**

{"ion_formed": "C=CCC[NH-]", "atom": "N", "deprotonation_enthalpy_kcal_per_mol": 395.2}

**COC(=O)COc1cccc(C2CC2)c1**

{"ion_formed": "COC(=O)[CH-]Oc1cccc(C2CC2)c1", "atom": "C", "deprotonation_enthalpy_kcal_per_mol": 363.7}

**CS(=O)(=O)C1CN(N)CCO1**

{"ion_formed": "[CH2-]S(=O)(=O)C1CN(N)CCO1", "atom": "C", "deprotonation_enthalpy_kcal_per_mol": 362.9}
{"ion_formed": "CS(=O)(=O)[C-]1CN(N)CCO1", "atom": "C", "deprotonation_enthalpy_kcal_per_mol": 367.0}
{"ion_formed": "CS(=O)(=O)C1CN([NH-])CCO1", "atom": "N", "deprotonation_enthalpy_kcal_per_mol": 377.2}

**CS(=O)(=O)c1cccc(C(=O)OCC(N)=O)c1**

{"ion_formed": "CS(=O)(=O)c1cccc(C(=O)OCC([NH-])=O)c1", "atom": "N", "deprotonation_enthalpy_kcal_per_mol": 345.6}
{"ion_formed": "[CH2-]S(=O)(=O)c1cccc(C(=O)OCC(N)=O)c1", "atom": "C", "deprotonation_enthalpy_kcal_per_mol": 354.0}
{"ion_formed": "CS(=O)(=O)c1cccc(C(=O)O[CH-]C(N)=O)c1", "atom": "C", "deprotonation_enthalpy_kcal_per_mol": 360.2}

**C#Cc1ccc(CC)[nH]1**

{"ion_formed": "C#Cc1ccc(CC)[n-]1", "atom": "N", "deprotonation_enthalpy_kcal_per_mol": 349.6}
{"ion_formed": "[C-]#Cc1ccc(CC)[nH]1", "atom": "C", "deprotonation_enthalpy_kcal_per_mol": 372.2}